Bond strengths (calculated, gas phase, 298.15 K, from a machine-learned potential, ±0.02 eV):

COCC(O)C(O)CCCO

bond: radicals formed, bond dissociation enthalpy (eV)
- C-C: [CH2]OC + O[CH]C(O)CCCO, 3.647
- C-O: [CH3] (methyl radical) + [O]CC(O)C(O)CCCO, 3.650
- C-C: COC[CH]O + O[CH]CCCO, 3.727
- C-C: [CH2]CC(O)C(O)COC + [CH2]O, 3.819
- C-C: COCC(O)[CH]O + [CH2]CCO, 3.832
- C-O: C[O] (methoxy radical) + [CH2]C(O)C(O)CCCO, 3.847
- C-H: COCC(O)[C](O)CCCO + [H] (hydrogen atom), 3.976
- C-C: [CH2]C(O)C(O)COC + [CH2]CO, 3.978
- C-H: COC[C](O)C(O)CCCO + [H] (hydrogen atom), 4.008
- C-O: [CH2]CCC(O)C(O)COC + [OH] (hydroxyl radical), 4.155
- C-O: COCC(O)[CH]CCCO + [OH] (hydroxyl radical), 4.163
- C-H: COCC(O)C(O)CC[CH]O + [H] (hydrogen atom), 4.179
- C-O: COC[CH]C(O)CCCO + [OH] (hydroxyl radical), 4.246
- C-H: [CH2]OCC(O)C(O)CCCO + [H] (hydrogen atom), 4.250
- C-H: COCC(O)C(O)C[CH]CO + [H] (hydrogen atom), 4.258
- C-H: CO[CH]C(O)C(O)CCCO + [H] (hydrogen atom), 4.259
- C-H: COCC(O)C(O)[CH]CCO + [H] (hydrogen atom), 4.294
- O-H: COCC(O)C(O)CCC[O] + [H] (hydrogen atom), 4.630
- O-H: COCC(O)C([O])CCCO + [H] (hydrogen atom), 4.654
- O-H: COCC([O])C(O)CCCO + [H] (hydrogen atom), 4.731

COc1ccc(C(O)C(C)O)cc1

- C-O: [CH3] (methyl radical) + CC(O)C(O)c1ccc([O])cc1, 2.816
- C-C: COc1ccc([CH]O)cc1 + C[CH]O, 3.255
- C-H: COc1ccc([C](O)C(C)O)cc1 + [H] (hydrogen atom), 3.692
- C-O: COc1ccc([CH]C(C)O)cc1 + [OH] (hydroxyl radical), 3.763
- C-C: COc1ccc(C(O)[CH]O)cc1 + [CH3] (methyl radical), 3.816
- C-H: COc1ccc(C(O)[C](C)O)cc1 + [H] (hydrogen atom), 4.087
- C-H: [CH2]Oc1ccc(C(O)C(C)O)cc1 + [H] (hydrogen atom), 4.235
- C-O: C[CH]C(O)c1ccc(OC)cc1 + [OH] (hydroxyl radical), 4.280
- C-O: C[O] (methoxy radical) + CC(O)C(O)c1cc[c]cc1, 4.426
- C-C: COc1cc[c]cc1 + CC(O)[CH]O, 4.439
- C-H: [CH2]C(O)C(O)c1ccc(OC)cc1 + [H] (hydrogen atom), 4.456
- O-H: COc1ccc(C([O])C(C)O)cc1 + [H] (hydrogen atom), 4.624
- O-H: COc1ccc(C(O)C(C)[O])cc1 + [H] (hydrogen atom), 4.625
- C-H: COc1c[c]c(C(O)C(C)O)cc1 + [H] (hydrogen atom), 4.883
- C-H: COc1[c]cc(C(O)C(C)O)cc1 + [H] (hydrogen atom), 4.885